Enthalpies of isomers (calculated, gas phase, 298.15 K)

C9H7NO3 (±0.6 kcal/mol):

| isomer | enthalpy above the lowest of these (kcal/mol) |
| --- | --- |
| N#Cc1ccc(CO)c(C(=O)O)c1 | 0.0 |
| COC(=O)c1ccnc2occc12 | 9.1 |
| Oc1cc(Oc2ccccc2)no1 | 50.2 |
| c1coc(-c2cc([C@H]3CO3)on2)c1 | 83.6 |

C4H6N2O (±0.17 kcal/mol):

| isomer | enthalpy above the lowest of these (kcal/mol) |
| --- | --- |
| CO[C@H]1N[C@@H]1C#N | 0.0 |
| CO[C@H]1N[C@H]1C#N | 0.7 |

C8H12O2 (±0.2 kcal/mol):

| isomer | enthalpy above the lowest of these (kcal/mol) |
| --- | --- |
| CC(=O)C/C(=C\O)C1CC1 | 0.0 |
| CC(=O)C/C(=C/O)C1CC1 | 1.9 |

C5H14N3OP (±0.5 kcal/mol):

| isomer | enthalpy above the lowest of these (kcal/mol) |
| --- | --- |
| CP(C)[C@H](N)C(=O)NCN | 0.0 |
| CP(C)N(N)[C@H]1COCN1 | 43.3 |

C11H20FNO (±0.6 kcal/mol):

| isomer | enthalpy above the lowest of these (kcal/mol) |
| --- | --- |
| CC(=O)N[C@H]1C[C@@H](F)CC[C@H]1C(C)C | 0.0 |
| CC(=O)N[C@]1(F)CC[C@@H](C(C)(C)C)C1 | 0.6 |
| CCO[C@]1(F)CC[C@@H]2CCCN[C@H]2C1 | 15.1 |

C6H6N2 (±0.18 kcal/mol):

| isomer | enthalpy above the lowest of these (kcal/mol) |
| --- | --- |
| N#C[C@H]1CC[C@@H]1C#N | 0.0 |
| N#C[C@H]1CC[C@H]1C#N | 1.7 |